**Reaction enthalpies from bond strengths, calculated (isolated molecules, 298.15 K, bond dissociation enthalpies in kcal/mol, ±0.7 kcal/mol)**

NC(=O)CSC1c2cnncc2C1C(=O)NC1CCCCS1 + C -> CCSC1c2cnncc2C1C(=O)NC1CCCCS1 + NC=O; broken C-C in NC(=O)CSC1c2cnncc2C1C(=O)NC1CCCCS1 84.9, C-H in C 104.7; formed C-C in CCSC1c2cnncc2C1C(=O)NC1CCCCS1 83.0, C-H in NC=O 93.8; ΔH 189.6 - 176.8 = 12.8 kcal/mol

CC(=O)c1ncccc1[N+](=O)[O-] + ClCl -> CC(=O)Cl + O=[N+]([O-])c1cccnc1Cl; broken C-C in CC(=O)c1ncccc1[N+](=O)[O-] 88.9, Cl-Cl in ClCl 57.8; formed C-Cl in CC(=O)Cl 84.2, C-Cl in O=[N+]([O-])c1cccnc1Cl 88.1; ΔH 146.7 - 172.3 = -25.6 kcal/mol